Calculated conformers of CP(C)c1cc(CN)cnc1C(=O)Oc1ccc2nnncc2c1 (isolated molecules, atoms numbered as in the SMILES, hydrogens last, from a machine-learned potential, ±0.1 kcal/mol)

conformer: shape | ΔE (kcal/mol)
- 1: C1-P2-C4-C5 -6°; C5-C6-C7-N8 -39°; C6-C7-N8-H34 -70°; N10-C11-C12-O13 -146°; C11-C12-O14-C15 -179° | 0.00
- 2: C1-P2-C4-C5 -94°; C5-C6-C7-N8 39°; C6-C7-N8-H34 -173°; N10-C11-C12-O13 147°; C11-C12-O14-C15 175° | 0.18
- 3: C1-P2-C4-C5 -94°; C5-C6-C7-N8 140°; C6-C7-N8-H34 -68°; N10-C11-C12-O13 143°; C11-C12-O14-C15 -179° | 0.55
- 4: C1-P2-C4-C5 -4°; C5-C6-C7-N8 -93°; C6-C7-N8-H34 -60°; N10-C11-C12-O13 -153°; C11-C12-O14-C15 -178° | 0.82
- 5: C1-P2-C4-C5 -7°; C5-C6-C7-N8 -83°; C6-C7-N8-H34 59°; N10-C11-C12-O13 -144°; C11-C12-O14-C15 -176° | 1.05